# Computed conformers (isolated molecules, atoms numbered as in the SMILES, hydrogens last, ±0.1 kcal/mol)

## C=C(C)[SiH2]OCC(=O)O

conformer	shape	relative energy (kcal/mol)
1	C1-C2-Si4-O5 -122°; C2-Si4-O5-C6 -129°; Si4-O5-C6-C7 69°; O5-C6-C7-O8 -8°; C6-C7-O9-H19 178°	0.00
2	C1-C2-Si4-O5 -111°; C2-Si4-O5-C6 63°; Si4-O5-C6-C7 -97°; O5-C6-C7-O8 3°; C6-C7-O9-H19 -180°	0.05
3	C1-C2-Si4-O5 -120°; C2-Si4-O5-C6 59°; Si4-O5-C6-C7 -177°; O5-C6-C7-O8 179°; C6-C7-O9-H19 0°; hydrogen bond O9-H···O5 1.92 Å	0.10
4	C1-C2-Si4-O5 123°; C2-Si4-O5-C6 173°; Si4-O5-C6-C7 -172°; O5-C6-C7-O8 -179°; C6-C7-O9-H19 -1°; hydrogen bond O9-H···O5 1.91 Å	0.70
5	C1-C2-Si4-O5 123°; C2-Si4-O5-C6 -54°; Si4-O5-C6-C7 -82°; O5-C6-C7-O8 8°; C6-C7-O9-H19 -179°	0.79

## C=C(C)[SiH2]OCC(C)C

conformer	shape	relative energy (kcal/mol)
1	C1-C2-Si4-O5 -123°; C2-Si4-O5-C6 59°; Si4-O5-C6-C7 -166°; O5-C6-C7-C8 -175°	0.00
2	C1-C2-Si4-O5 -124°; C2-Si4-O5-C6 60°; Si4-O5-C6-C7 -178°; O5-C6-C7-C8 -60°	0.22
3	C1-C2-Si4-O5 -124°; C2-Si4-O5-C6 59°; Si4-O5-C6-C7 -167°; O5-C6-C7-C8 63°	0.25
4	C1-C2-Si4-O5 125°; C2-Si4-O5-C6 176°; Si4-O5-C6-C7 -175°; O5-C6-C7-C8 61°	0.58
5	C1-C2-Si4-O5 -126°; C2-Si4-O5-C6 -173°; Si4-O5-C6-C7 102°; O5-C6-C7-C8 60°	1.06

## C=C(C)[SiH2]OCF

conformer	shape	relative energy (kcal/mol)
1	C1-C2-Si4-O5 121°; C2-Si4-O5-C6 97°; Si4-O5-C6-F7 -71°	0.00
2	C1-C2-Si4-O5 126°; C2-Si4-O5-C6 154°; Si4-O5-C6-F7 66°	0.31
3	C1-C2-Si4-O5 -120°; C2-Si4-O5-C6 51°; Si4-O5-C6-F7 67°	0.32
4	C1-C2-Si4-O5 6°; C2-Si4-O5-C6 -97°; Si4-O5-C6-F7 78°	0.73
5	C1-C2-Si4-O5 -124°; C2-Si4-O5-C6 163°; Si4-O5-C6-F7 66°	0.79